**Vibrations (calculated, gas phase, harmonic)**

**C#C[C@@H]1C=C[C@@H](c2ccncc2)C=C1, C13H11N**

Vibrational wavenumbers, cm⁻¹: 19, 27, 75, 106, 150, 226, 273, 287, 370, 384, 395, 467, 525, 559, 565, 578, 646, 658, 664, 677, 716, 747, 769, 833, 864, 885, 892, 926, 959, 979, 989, 1000, 1004, 1009, 1024, 1041, 1090, 1104, 1116, 1185, 1221, 1222, 1238, 1251, 1294, 1302, 1333, 1353, 1373, 1397, 1439, 1447, 1529, 1612, 1644, 1687, 1733, 2170, 2999, 3006, 3162, 3162, 3168, 3171, 3185, 3186, 3187, 3191, 3463
Zero-point energy: 125.7 kcal/mol
Entropy at 298.15 K (vibrations below 60 cm^-1 counted as 60): 448.3 J/(mol K)
Rotational constants (GHz): 2.427, 0.334, 0.330

**Oc1nn[nH]n1, CH2N4O**

Vibrational wavenumbers, cm⁻¹: 344, 390, 442, 572, 727, 752, 770, 1027, 1068, 1167, 1185, 1204, 1289, 1422, 1524, 1634, 3668, 3824
Zero-point energy: 32.9 kcal/mol
Entropy at 298.15 K (vibrations below 60 cm^-1 counted as 60): 290.1 J/(mol K)
Rotational constants (GHz): 10.251, 4.008, 2.881

**C=COCC1CC1, C6H10O**

Vibrational wavenumbers, cm⁻¹: 78, 95, 157, 244, 298, 378, 445, 597, 714, 781, 824, 830, 851, 923, 949, 987, 995, 1031, 1053, 1060, 1079, 1137, 1202, 1209, 1226, 1249, 1294, 1350, 1381, 1444, 1460, 1476, 1516, 1524, 1678, 3002, 3048, 3147, 3152, 3180, 3182, 3206, 3234, 3247, 3276
Zero-point energy: 93.2 kcal/mol
Entropy at 298.15 K (vibrations below 60 cm^-1 counted as 60): 355.7 J/(mol K)
Rotational constants (GHz): 8.313, 1.286, 1.206